Geometry of C[Si](C)(C)c1nc(N)nc(SCBr)n1, C7H13BrN4SSi (calculated, isolated molecules, Å, at the energy minimum):

Rotational constants (GHz): 0.494, 0.291, 0.206

27
C[Si](C)(C)c1nc(N)nc(SCBr)n1
C 0.07 -3.10 0.07
H 3.01 -1.68 0.90
H -3.32 -0.83 -2.65
H 2.58 -1.18 -0.74
N -0.10 1.17 -0.09
C 1.01 3.70 0.37
C -0.81 2.05 -0.79
N -1.46 -0.51 -1.07
C -2.12 0.49 -1.70
H -0.99 -3.28 0.23
N -3.17 0.14 -2.46
C 2.35 -1.03 0.31
S -0.41 3.76 -0.69
H -3.59 0.84 -3.04
H 0.64 -3.87 0.59
Si 0.56 -1.41 0.67
H 0.40 -0.17 2.80
C -0.47 -0.12 -0.28
H -0.87 -1.39 2.69
H 2.58 0.01 0.56
Br 2.67 3.21 -0.53
C 0.18 -1.19 2.48
N -1.82 1.79 -1.61
H 0.78 -1.87 3.08
H 0.26 -3.20 -1.00
H 1.16 4.70 0.76
H 0.87 2.97 1.16